Tautomeric equilibria, calculated (gas phase, 298.15 K, from a machine-learned potential, ±2 kJ/mol):

tautomer A	tautomer B	ΔH (A to B) (kJ/mol)	ΔG (A to B) (kJ/mol)
C=CC(O)C(=O)OCC(C)=O	C=CC(O)=C(O)OCC(C)=O	79	81
C=CC(O)C(=O)OCC(C)=O	C=CC(O)=C(O)OCC(=C)O	130	134
C=CC(O)C(=O)OCC(C)=O	C=CC(O)C(=O)OCC(=C)O	50	53
C=CC(O)C(=O)OCC(C)=O	C=CC(O)C(=O)OC=C(C)O	38	39
NCC(O)C(O)CC=O	NCC(O)C(O)C=CO	27	29
CSCOC(=S)Cc1cccs1	CSCOC(S)=Cc1cccs1	50	47
NCCCc1cccc(C(N)=O)c1	N=C(O)c1cccc(CCCN)c1	48	49